Bond lengths and angles of CC[C@@H]1C[C@@H](CO)CO1 (computed, gas phase, atoms numbered as in the SMILES, hydrogens last)

bond,length (Å)
C1-C2,1.520
C2-C3,1.517
C3-C4,1.540
C4-C5,1.534
C5-C6,1.523
C6-O7,1.417
C5-C8,1.523
C8-O9,1.425
O9-C3,1.442

angle,value (degrees)
C1-C2-C3,112.9
C2-C3-C4,113.2
C2-C3-O9,110.5
C4-C3-O9,106.0
C3-C4-C5,104.6
C4-C5-C6,112.5
C4-C5-C8,101.0
C6-C5-C8,111.6
C5-C6-O7,113.3
C5-C8-O9,104.2
C8-O9-C3,107.1